Bond lengths and angles of C=C(C)/C=C\C=N\SC, computed (isolated molecules, atoms numbered as in the SMILES, hydrogens last)

bond: length (Å)
C1=C2: 1.344
C2-C3: 1.501
C2-C4: 1.460
C4=C5: 1.352
C5-C6: 1.448
C6=N7: 1.289
N7-S8: 1.685
S8-C9: 1.790
C1-H10: 1.081
C1-H11: 1.081
C3-H12: 1.090
C3-H13: 1.088
C3-H14: 1.090
C4-H15: 1.084
C5-H16: 1.083
C6-H17: 1.086
C9-H18: 1.086
C9-H19: 1.086
C9-H20: 1.088

angle: value (degrees)
C1-C2-C3: 120.1
C1-C2-C4: 117.8
C3-C2-C4: 122.2
C2-C4-C5: 131.6
C4-C5-C6: 129.8
C5-C6-N7: 117.8
C6-N7-S8: 117.3
N7-S8-C9: 97.9